Calculated bond strengths of O=CC1CCN(Cc2ccccc2)CC1 (gas phase, 298.15 K, ±0.03 eV):

bond,radicals formed,bond dissociation enthalpy (eV)
C-C,formyl radical ([CH]=O) + [CH]1CCN(Cc2ccccc2)CC1,3.596
C-N,O=CC1CC[N]CC1 + benzyl radical ([CH2]c1ccccc1),3.052
C-C,[CH2]N1CCC(C=O)CC1 + phenyl radical ([c]1ccccc1),4.144
C-H,O=[C]C1CCN(Cc2ccccc2)CC1 + hydrogen atom ([H]),3.868
C-H,O=C[C]1CCN(Cc2ccccc2)CC1 + hydrogen atom ([H]),3.767
C-H,O=CC1[CH]CN(Cc2ccccc2)CC1 + hydrogen atom ([H]),4.360
C-H,O=CC1C[CH]N(Cc2ccccc2)CC1 + hydrogen atom ([H]),4.010
C-H,O=CC1CCN([CH]c2ccccc2)CC1 + hydrogen atom ([H]),3.672
C-H,O=CC1CCN(Cc2[c]cccc2)CC1 + hydrogen atom ([H]),4.889
C-H,O=CC1CCN(Cc2c[c]ccc2)CC1 + hydrogen atom ([H]),4.875
C-H,O=CC1CCN(Cc2cc[c]cc2)CC1 + hydrogen atom ([H]),4.891